Tautomers (computed, isolated molecules, 298.15 K, ±1.4 kJ/mol)

tautomer A: tautomer B; ΔH (A to B) (kJ/mol); ΔG (A to B) (kJ/mol)
CCCC=O: CCC=CO; 38; 38
CCCCC(=O)O: CCCC=C(O)O; 109; 108
CCCCC(C)=O: CCCC=C(C)O; 44; 46
CCCCC(C)=O: C=C(O)CCCC; 49; 52
CCCCCC(=O)O: CCCCC=C(O)O; 109; 109
CCCNC(C)=O: CCCN=C(C)O; 55; 57
CCCNC(C)=O: C=C(O)NCCC; 102; 106
CCCOC(C)=O: C=C(O)OCCC; 107; 110
CCNC(C)=O: CCN=C(C)O; 55; 57
CCNC(C)=O: C=C(O)NCC; 101; 106
CCOC(C)=O: C=C(O)OCC; 107; 110
CN(C)CC[N+](=O)[O-]: CN(C)CC=[N+]([O-])O; 50; 50
COC(=O)CCCF: COC(O)=CCCF; 107; 106
COC(=O)CCCN: COC(O)=CCCN; 93; 96
COC(=O)CCON=O: COC(O)=CCON=O; 102; 102